Tautomeric equilibria, calculated (gas phase, 298.15 K, ±0.5 kcal/mol)

tautomer A: tautomer B, ΔH (A to B) (kcal/mol), ΔG (A to B) (kcal/mol)
COc1cc(=N)nc(OC)[nH]1: COc1cc(N)nc(OC)n1, -20.6, -20.2
COc1cc(=N)[nH]c(OC)n1: COc1cc(N)nc(OC)n1, -14.7, -14.4